Electron affinities of radicals (calculated, gas phase, 298.15 K, machine-learned potential, ±3 kJ/mol):

radical	anion	electron affinity (kJ/mol)
COC(=O)C1(C([NH])=O)CNC(OC(F)(F)F)C1	COC(=O)C1(C([NH-])=O)CNC(OC(F)(F)F)C1	337